Calculated tautomers (gas phase, 298.15 K, ±0.4 kcal/mol)

tautomer A   tautomer B   ΔH (A to B) (kcal/mol)  ΔG (A to B) (kcal/mol)  B at equilibrium (%)
CC=C(O)NCOC  CCC(=O)NCOC  -24.3                   -24.7                   >99
CCC(O)=NCOC  CCC(=O)NCOC  -12.3                   -12.9                   >99